# Conformers of COc1ccc(/C=C/C=C\[C@H]2CO2)cc1, calculated (isolated molecules, atoms numbered as in the SMILES, hydrogens last, from a machine-learned potential, ±0.1 kcal/mol)

| conformer | shape | ΔE (kcal/mol) |
| --- | --- | --- |
| 1 | C1-O2-C3-C4 0°; C5-C6-C7-C8 -172°; C7-C8-C9-C10 -177°; C9-C10-C11-C12 147° | 0.00 |
| 2 | C1-O2-C3-C4 0°; C5-C6-C7-C8 177°; C7-C8-C9-C10 178°; C9-C10-C11-C12 -64° | 0.89 |
| 3 | C1-O2-C3-C4 1°; C5-C6-C7-C8 -176°; C7-C8-C9-C10 -178°; C9-C10-C11-C12 -80° | 0.93 |
| 4 | C1-O2-C3-C4 -179°; C5-C6-C7-C8 177°; C7-C8-C9-C10 -180°; C9-C10-C11-C12 -77° | 1.05 |
| 5 | C1-O2-C3-C4 -1°; C5-C6-C7-C8 176°; C7-C8-C9-C10 178°; C9-C10-C11-C12 69° | 1.57 |